**Conformers, calculated (gas phase, atoms numbered as in the SMILES, hydrogens last, from a machine-learned potential, ±0.4 kJ/mol)**

**C[C@@]12CCO[C@@H]1C[C@@](C)(F)[C@H]2[N+](=O)[O-]**

| conformer | shape | ΔE (kJ/mol) |
| --- | --- | --- |
| 1 | C8-C11-N12-O13 56° | 0.00 |
| 2 | C8-C11-N12-O13 -171° | 0.18 |
| 3 | C8-C11-N12-O13 1° | 2.27 |
| 4 | C8-C11-N12-O13 67° | 16.83 |

**C[C@@]12CCO[C@@H]1C[C@](C)(F)[C@H]2[N+](=O)[O-]**

| conformer | shape | ΔE (kJ/mol) |
| --- | --- | --- |
| 1 | C8-C11-N12-O13 -123° | 0.00 |
| 2 | C8-C11-N12-O13 49° | 15.03 |
| 3 | C8-C11-N12-O13 -134° | 15.09 |

**CC(=O)N[C@@H](O)/C=C/OC(F)(F)F**

| conformer | shape | ΔE (kJ/mol) |
| --- | --- | --- |
| 1 | C1-C2-N4-C5 -174°; C2-N4-C5-O6 61°; N4-C5-O6-H19 -65°; N4-C5-C7-C8 -123°; C7-C8-O9-C10 -180°; hydrogen bond O6-H···O3 2.21 Å | 0.00 |
| 2 | C1-C2-N4-C5 -178°; C2-N4-C5-O6 59°; N4-C5-O6-H19 -61°; N4-C5-C7-C8 114°; C7-C8-O9-C10 -178°; hydrogen bond O6-H···O3 2.10 Å | 5.62 |
| 3 | C1-C2-N4-C5 178°; C2-N4-C5-O6 -54°; N4-C5-O6-H19 59°; N4-C5-C7-C8 123°; C7-C8-O9-C10 173°; hydrogen bond O6-H···O3 2.06 Å | 10.53 |
| 4 | C1-C2-N4-C5 172°; C2-N4-C5-O6 -46°; N4-C5-O6-H19 59°; N4-C5-C7-C8 6°; C7-C8-O9-C10 173°; hydrogen bond O6-H···O3 2.03 Å | 12.17 |
| 5 | C1-C2-N4-C5 174°; C2-N4-C5-O6 -47°; N4-C5-O6-H19 59°; N4-C5-C7-C8 7°; C7-C8-O9-C10 170°; hydrogen bond O6-H···O3 2.04 Å | 12.53 |